Proton affinities, calculated (isolated molecules, 298.15 K, machine-learned potential, ±2 kJ/mol)

NCCNC(=O)NCC(F)(F)F:

ion formed	atom	proton affinity (kJ/mol)
[NH3+]CCNC(=O)NCC(F)(F)F	N	968

CS(=O)c1cccc(C=Cc2ccc(F)cc2)c1:

ion formed	atom	proton affinity (kJ/mol)
CS(=[OH+])c1cccc(C=Cc2ccc(F)cc2)c1	O	907

CC(=O)CC(=O)N(C)CC(N)=O:

ion formed	atom	proton affinity (kJ/mol)
CC(=O)CC(=[OH+])N(C)CC(N)=O	O	938

ClC1COC(Cc2ccccc2)C1:

ion formed	atom	proton affinity (kJ/mol)
ClC1C[OH+]C(Cc2ccccc2)C1	O	846

CC(C)C1CCC(=O)C(O)C1:

ion formed	atom	proton affinity (kJ/mol)
CC(C)C1CCC(=[OH+])C(O)C1	O	854

O=C(O)c1cccc2cc(S)[nH]c12:

ion formed	atom	proton affinity (kJ/mol)
OC(=[OH+])c1cccc2cc(S)[nH]c12	O	835
O=C(O)c1cccc2cc([SH2+])[nH]c12	S	773

O=Cc1c(Oc2ccc3c[nH]nc3n2)ccnc1CO:

ion formed	atom	proton affinity (kJ/mol)
O=Cc1c(Oc2ccc3c[nH]nc3n2)cc[nH+]c1CO	N	982
O=Cc1c(Oc2ccc3c[nH]nc3[nH+]2)ccnc1CO	N	945
O=Cc1c(Oc2ccc3c[nH][nH+]c3n2)ccnc1CO	N	924

C#Cc1ccc(NC(C)=O)nn1:

ion formed	atom	proton affinity (kJ/mol)
C#Cc1ccc(NC(C)=O)n[nH+]1	N	934
C#Cc1ccc(NC(C)=[OH+])nn1	O	908